Reaction enthalpies from bond strengths, computed (isolated molecules, 298.15 K, bond dissociation enthalpies in kJ/mol, from a machine-learned potential, ±2 kJ/mol)

C=CC1CC=CCC1 + ammonia (N) → C=CC1(N)CC=CCC1 + hydrogen ([H][H]): ΔH 61.3 kJ/mol
  broken: C-H in C=CC1CC=CCC1 349.5, N-H in ammonia (N) 448.6
  formed: C-N in C=CC1(N)CC=CCC1 301.4, H-H in hydrogen ([H][H]) 435.4